**Calculated reaction thermochemistry (gas phase, 298.15 K, ±0.6 kcal/mol)**

reaction: type, reaction enthalpy (kcal/mol), ΔG (kcal/mol), log10 K
- C=CCSCCO ⇌ C=CCSC=CO + hydrogen ([H][H]): reverse of the hydrogenation of the C=C bond, 21.5, 13.1, -9.6
- C=CCSC1CC=CCC1O ⇌ C=CCSC=CO + 1,3-butadiene (C=CC=C): reverse of the Diels-Alder reaction with 1,3-butadiene, 35.7, 21.1, -15.4
- OC=CSCC1CC=CCC1 ⇌ C=CCSC=CO + 1,3-butadiene (C=CC=C): reverse of the Diels-Alder reaction with 1,3-butadiene, 40.1, 24.9, -18.3
- CC(O)CSC=CO ⇌ C=CCSC=CO + water (O): reverse of the addition of water to the C=C bond, 12.2, 0.7, -0.5